# Calculated geometry (gas phase, Å, at the energy minimum)

28
C10H13N3O2
N -5.4472 -0.5333 -0.5698
C 2.2941 -0.8422 0.0205
H -0.9532 -1.1709 -0.3501
C -1.5682 0.7350 0.4482
C 3.4238 0.0333 0.4871
H -4.8079 1.7956 0.5331
N 5.1020 -0.7441 -1.2327
H -0.3331 2.2604 1.3453
C -3.0608 -0.9184 -0.4986
H 5.5514 0.0253 0.6406
H 3.3211 1.0134 0.0202
H -5.5045 -1.2553 -1.2667
H 5.0566 0.1478 -1.7075
C 4.7804 -0.5912 0.1784
H 3.2965 0.2066 1.5572
H 4.4219 -1.3533 -1.6674
H -3.2069 -1.8878 -0.9570
H -2.5473 2.5141 1.1493
C -4.1683 -0.0964 -0.2661
C -1.7834 -0.5153 -0.1533
H 4.8378 -1.5752 0.6412
N 0.9308 0.8859 0.7821
C -0.2846 1.2898 0.8628
C -2.6868 1.5468 0.6840
H -6.1342 0.1884 -0.7008
O 1.0141 -0.3780 0.1565
O 2.4198 -1.9291 -0.4723
C -3.9636 1.1482 0.3360

Structure: NCCC(=O)O/N=C\c1ccc(N)cc1

17
C5H8F2O2
F 0.6939 -3.3913 1.0397
H -1.6851 3.4243 -0.9206
O -0.4694 1.9064 -0.3960
C 1.2943 -1.2841 0.2222
H 0.9635 0.5778 1.2799
H -2.5384 1.8940 -0.5754
C 0.3166 -2.0850 1.0390
H -0.7112 -2.0267 0.6916
H 2.2865 -1.4850 0.6252
O -1.0130 -0.1879 -0.9893
H 1.8252 0.7584 -0.2254
H -1.6497 2.0800 -2.0961
C 1.0159 0.2091 0.2555
H 1.2569 -1.6578 -0.7996
C -0.2631 0.5844 -0.4456
F 0.3463 -1.6647 2.3384
C -1.6692 2.3481 -1.0434

Structure: COC(=O)CCC(F)F

46
C14H24ClN3O4
O -2.2570 -1.9107 3.2183
H 1.2546 1.4400 -4.0222
H -1.3320 1.1547 -5.1176
H -0.1306 2.6031 1.0726
H 0.0565 0.2548 -5.7163
C 0.7102 2.2112 3.0036
C 0.2908 0.7524 -0.5481
H -0.7825 -1.7188 -4.8627
C 0.7717 2.1416 1.4778
H 1.9715 0.5032 0.7579
H 1.4293 1.5277 3.4579
H -1.6545 0.4538 1.4003
Cl 2.0505 -1.1570 -3.5688
C -1.1317 -0.8584 -4.2818
H -0.2354 1.7342 -3.0987
C 0.9114 0.7522 0.8470
H 1.6546 -2.6650 1.7883
H -1.7862 -2.5340 -2.2853
O -0.7683 1.3027 -0.7843
H -2.2205 -0.8762 -4.2658
H 2.8052 -1.3249 1.5753
C -1.1175 -0.1341 2.1463
H 1.8864 -0.3469 -1.2292
H 0.1720 -1.2539 0.8823
C 0.5307 -0.2047 -2.8140
H -1.3996 2.5700 3.0024
H 1.6092 2.7429 1.1198
O -2.0159 -2.0019 1.0703
H -0.5433 -0.1070 4.1946
H -0.1250 -2.9766 -2.7505
C 0.2799 -0.4356 1.6019
H -2.1770 0.4426 3.8920
N 0.9842 0.0220 -1.4684
C -0.7454 -2.2198 -2.2585
H -0.7323 2.2760 4.5932
H -0.4514 -2.1316 -1.2164
H 1.0014 3.2203 3.2986
N -1.8631 -1.4606 2.1583
N -0.6292 -0.9407 -2.9171
H 2.6251 -2.0888 3.1629
C -0.5495 0.4553 -4.8367
O 1.0881 -0.8796 2.6727
C 2.0934 -1.7855 2.2664
C -0.6889 1.9475 3.5538
C -1.1533 0.4951 3.5249
C 0.3134 1.0090 -3.6967

Structure: CO[C@@H]1[C@@H](C(=O)N[C@]2(Cl)CCCN2C)CCCC[C@@H]1[N+](=O)[O-]

22
C6H13N3
N -1.0843 -0.9114 1.5775
C 1.1818 -0.0509 1.0086
C -2.1483 -0.0527 1.0026
H 2.1572 1.1602 -1.9396
C 0.0052 -0.9396 0.5905
H -1.0914 1.4238 0.0980
N -1.6159 0.6033 -0.1875
H 0.7253 -0.7732 -2.2479
N 2.1191 0.2722 -0.0561
C -0.6746 -0.4058 -0.6837
H -0.7497 -0.5158 2.4458
H -2.5168 0.6715 1.7262
H 2.5743 -0.5707 -0.3865
H 0.3615 -1.9616 0.4366
H 0.7873 0.8979 1.3870
H -0.2619 0.6600 -2.4961
H 1.0539 1.8827 -0.7885
H -1.2858 -1.2081 -1.1054
C 1.4299 0.9265 -1.1630
H -2.9794 -0.6853 0.6917
C 0.2910 0.0943 -1.7444
H 1.7215 -0.5172 1.8343

Structure: C1C[C@@H]2NCN[C@@H]2CN1